## Bond dissociation enthalpies (calculated, gas phase, 298.15 K, some bonds left out, ±0.02 eV)

### C=C=CS(C)=O

bond,radicals formed,bond dissociation enthalpy (eV)
C-H,[CH2]S(=O)C=C=C + [H],4.413
C-H,C=C=[C]S(C)=O + [H],4.042
C-H,[CH]=C=CS(C)=O + [H],3.909
C-S,C=C=C[S]=O + [CH3],2.232
C-S,[CH]=C=C + C[S]=O,1.827

### C=C=C[N+](=O)[O-]

bond,radicals formed,bond dissociation enthalpy (eV)
C-H,C=C=[C][N+](=O)[O-] + [H],4.495
C-H,[CH]=C=C[N+](=O)[O-] + [H],3.908
C-N,[CH]=C=C + O=[N+][O-],2.046

### C=C=Cc1ccccc1

bond,radicals formed,bond dissociation enthalpy (eV)
C-H,C=C=Cc1cc[c]cc1 + [H],4.899
C-H,C=C=Cc1[c]cccc1 + [H],4.898
C-H,C=C=Cc1c[c]ccc1 + [H],4.879
C-C,[CH]=C=C + [c]1ccccc1,4.145
C-H,C=C=[C]c1ccccc1 + [H],3.748
C-H,[CH]=C=Cc1ccccc1 + [H],3.646

### C=CC=C=CCCO

bond,radicals formed,bond dissociation enthalpy (eV)
C-H,[CH]=CC=C=CCCO + [H],4.856
O-H,C=CC=C=CCC[O] + [H],4.610
C-H,C=[C]C=C=CCCO + [H],4.539
C-H,C=CC=C=CC[CH]O + [H],4.167
C-O,[CH2]CC=C=CC=C + [OH],4.135
C-C,[CH]=C + [CH]=C=CCCO,4.056
C-H,C=CC=C=C[CH]CO + [H],3.837
C-H,C=C[C]=C=CCCO + [H],3.744
C-H,C=CC=C=[C]CCO + [H],3.523
C-C,[CH2]C=C=CC=C + [CH2]O,3.260
C-C,[CH]=C=CC=C + [CH2]CO,3.212

### C=CC=C=CCCl

bond,radicals formed,bond dissociation enthalpy (eV)
C-H,[CH]=CC=C=CCCl + [H],4.861
C-H,C=[C]C=C=CCCl + [H],4.778
C-C,[CH]=C + [CH]=C=CCCl,4.066
C-H,C=CC=C=C[CH]Cl + [H],3.764
C-H,C=C[C]=C=CCCl + [H],3.727
C-H,C=CC=C=[C]CCl + [H],3.631
C-Cl,[CH2]C=C=CC=C + [Cl],3.092
C-C,[CH]=C=CC=C + [CH2]Cl,3.072

### CC#CC=C=CB(O)O

bond,radicals formed,bond dissociation enthalpy (eV)
B-O,CC#CC=C=C[B]O + [OH],6.505
C-C,[CH3] + [C]#CC=C=CB(O)O,5.332
O-H,CC#CC=C=CB([O])O + [H],5.052
C-C,[C]#CC + [CH]=C=CB(O)O,4.951
C-B,[CH]=C=CC#CC + O[B]O,4.031
C-H,[CH2]C#CC=C=CB(O)O + [H],3.827
C-H,CC#C[C]=C=CB(O)O + [H],3.529
C-H,CC#CC=C=[C]B(O)O + [H],3.502

### CC#CC=C=CC(=O)O

bond,radicals formed,bond dissociation enthalpy (eV)
C-C,[CH3] + [C]#CC=C=CC(=O)O,5.410
C-C,[C]#CC + [CH]=C=CC(=O)O,4.898
C-O,CC#CC=C=C[C]=O + [OH],4.694
C-H,[CH2]C#CC=C=CC(=O)O + [H],3.837
C-H,CC#CC=C=[C]C(=O)O + [H],3.771
C-H,CC#C[C]=C=CC(=O)O + [H],3.470
C-C,[CH]=C=CC#CC + O=[C]O,3.302

### CC#CC=C=CC(C)=O

bond,radicals formed,bond dissociation enthalpy (eV)
C-C,[CH3] + [C]#CC=C=CC(C)=O,5.389
C-C,[C]#CC + [CH]=C=CC(C)=O,4.893
C-H,[CH2]C(=O)C=C=CC#CC + [H],4.187
C-H,[CH2]C#CC=C=CC(C)=O + [H],3.831
C-C,CC#CC=C=C[C]=O + [CH3],3.760
C-H,CC#CC=C=[C]C(C)=O + [H],3.755
C-H,CC#C[C]=C=CC(C)=O + [H],3.467
C-C,[CH]=C=CC#CC + C[C]=O,3.043